# Conformers (computed, gas phase, atoms numbered as in the SMILES, hydrogens last, from a machine-learned potential, ±0.004 eV)

## CN(C)C[C@H](N)CC(C)(C)C

conformer	shape	energy above the lowest (eV)
1	C1-N2-C4-C5 164°; N2-C4-C5-N6 -57°; C4-C5-N6-H21 44°; C4-C5-C7-C8 -174°; C5-C7-C8-C9 46°	0.000
2	C1-N2-C4-C5 -166°; N2-C4-C5-N6 -174°; C4-C5-N6-H21 -61°; C4-C5-C7-C8 -149°; C5-C7-C8-C9 -55°	0.040
3	C1-N2-C4-C5 166°; N2-C4-C5-N6 -55°; C4-C5-N6-H21 48°; C4-C5-C7-C8 -66°; C5-C7-C8-C9 -40°	0.049
4	C1-N2-C4-C5 -170°; N2-C4-C5-N6 -178°; C4-C5-N6-H21 -76°; C4-C5-C7-C8 -172°; C5-C7-C8-C9 -76°	0.098
5	C1-N2-C4-C5 73°; N2-C4-C5-N6 -150°; C4-C5-N6-H21 63°; C4-C5-C7-C8 -68°; C5-C7-C8-C9 -46°	0.121

## CN(C)C[C@H](N)CC(N)=O

conformer	shape	energy above the lowest (eV)
1	C1-N2-C4-C5 65°; N2-C4-C5-N6 174°; C4-C5-N6-H20 -76°; C4-C5-C7-C8 54°; C5-C7-C8-N9 -99°	0.000
2	C1-N2-C4-C5 65°; N2-C4-C5-N6 179°; C4-C5-N6-H20 -57°; C4-C5-C7-C8 -165°; C5-C7-C8-N9 -41°; hydrogen bond N9-H···N6 2.07 Å	0.030
3	C1-N2-C4-C5 -168°; N2-C4-C5-N6 178°; C4-C5-N6-H20 173°; C4-C5-C7-C8 -175°; C5-C7-C8-N9 179°; hydrogen bond N6-H···O10 2.29 Å	0.038

## CN(C)C[C@H](N)CC=O

conformer	shape	energy above the lowest (eV)
1	C1-N2-C4-C5 166°; N2-C4-C5-N6 -59°; C4-C5-N6-H19 47°; C4-C5-C7-C8 -175°; C5-C7-C8-O9 3°	0.000
2	C1-N2-C4-C5 -169°; N2-C4-C5-N6 174°; C4-C5-N6-H19 62°; C4-C5-C7-C8 63°; C5-C7-C8-O9 6°	0.074
3	C1-N2-C4-C5 -170°; N2-C4-C5-N6 179°; C4-C5-N6-H19 -68°; C4-C5-C7-C8 -173°; C5-C7-C8-O9 3°	0.078
4	C1-N2-C4-C5 -74°; N2-C4-C5-N6 -55°; C4-C5-N6-H19 44°; C4-C5-C7-C8 -179°; C5-C7-C8-O9 -136°	0.085
5	C1-N2-C4-C5 -73°; N2-C4-C5-N6 -59°; C4-C5-N6-H19 46°; C4-C5-C7-C8 57°; C5-C7-C8-O9 -124°	0.095

## CN(C)C[C@H](N)CCN

conformer	shape	energy above the lowest (eV)
1	C1-N2-C4-C5 166°; N2-C4-C5-N6 -57°; C4-C5-N6-H19 170°; C4-C5-C7-C8 -164°; C5-C7-C8-N9 -60°	0.000
2	C1-N2-C4-C5 164°; N2-C4-C5-N6 -60°; C4-C5-N6-H19 170°; C4-C5-C7-C8 63°; C5-C7-C8-N9 74°; hydrogen bond N9-H···N6 2.24 Å	0.029
3	C1-N2-C4-C5 165°; N2-C4-C5-N6 -55°; C4-C5-N6-H19 41°; C4-C5-C7-C8 176°; C5-C7-C8-N9 53°	0.039
4	C1-N2-C4-C5 -70°; N2-C4-C5-N6 -53°; C4-C5-N6-H19 -72°; C4-C5-C7-C8 -58°; C5-C7-C8-N9 -54°	0.077
5	C1-N2-C4-C5 68°; N2-C4-C5-N6 180°; C4-C5-N6-H19 -75°; C4-C5-C7-C8 -179°; C5-C7-C8-N9 58°	0.093

## CN(C)C[C@H](N)CCO

conformer	shape	energy above the lowest (eV)
1	C1-N2-C4-C5 164°; N2-C4-C5-N6 -55°; C4-C5-N6-H19 51°; C4-C5-C7-C8 -172°; C5-C7-C8-O9 -67°; hydrogen bond O9-H···N6 1.99 Å	0.000
2	C1-N2-C4-C5 163°; N2-C4-C5-N6 -61°; C4-C5-N6-H19 165°; C4-C5-C7-C8 58°; C5-C7-C8-O9 63°; hydrogen bond O9-H···N6 1.96 Å	0.007
3	C1-N2-C4-C5 -166°; N2-C4-C5-N6 -168°; C4-C5-N6-H19 -177°; C4-C5-C7-C8 -75°; C5-C7-C8-O9 76°; hydrogen bond O9-H···N2 1.83 Å	0.042
4	C1-N2-C4-C5 -169°; N2-C4-C5-N6 174°; C4-C5-N6-H19 171°; C4-C5-C7-C8 55°; C5-C7-C8-O9 64°; hydrogen bond O9-H···N6 1.99 Å	0.084
5	C1-N2-C4-C5 -76°; N2-C4-C5-N6 66°; C4-C5-N6-H19 175°; C4-C5-C7-C8 69°; C5-C7-C8-O9 -81°; hydrogen bond O9-H···N2 1.82 Å	0.126

## CN(C)C[C@H](N)CCc1ccccc1

conformer	shape	energy above the lowest (eV)
1	C1-N2-C4-C5 163°; N2-C4-C5-N6 -60°; C4-C5-N6-H24 165°; C4-C5-C7-C8 179°; C5-C7-C8-C9 176°	0.000
2	C1-N2-C4-C5 164°; N2-C4-C5-N6 -57°; C4-C5-N6-H24 168°; C4-C5-C7-C8 -159°; C5-C7-C8-C9 -60°	0.028
3	C1-N2-C4-C5 -76°; N2-C4-C5-N6 -62°; C4-C5-N6-H24 167°; C4-C5-C7-C8 56°; C5-C7-C8-C9 171°	0.030
4	C1-N2-C4-C5 65°; N2-C4-C5-N6 180°; C4-C5-N6-H24 -74°; C4-C5-C7-C8 -173°; C5-C7-C8-C9 61°	0.053
5	C1-N2-C4-C5 -75°; N2-C4-C5-N6 -60°; C4-C5-N6-H24 165°; C4-C5-C7-C8 65°; C5-C7-C8-C9 -77°	0.057